## Acidities, calculated (isolated molecules, 298.15 K, machine-learned potential, ±2 kJ/mol)

### CC(=O)OCNC(=O)OCC(C)C

| ion formed | atom | deprotonation enthalpy (kJ/mol) |
| --- | --- | --- |
| CC(=O)OC[N-]C(=O)OCC(C)C | N | 1477 |
| [CH2-]C(=O)OCNC(=O)OCC(C)C | C | 1518 |

### COCC#CCC(C)=O

| ion formed | atom | deprotonation enthalpy (kJ/mol) |
| --- | --- | --- |
| COCC#C[CH-]C(C)=O | C | 1450 |
| [CH2-]C(=O)CC#CCOC | C | 1510 |

### C=Cc1cc(O)ccn1

| ion formed | atom | deprotonation enthalpy (kJ/mol) |
| --- | --- | --- |
| C=Cc1cc([O-])ccn1 | O | 1412 |